Tautomers (calculated, isolated molecules, 298.15 K, machine-learned potential, ±2 kJ/mol)

| tautomer A | tautomer B | ΔH (A to B) (kJ/mol) | ΔG (A to B) (kJ/mol) | B at equilibrium (%) |
| --- | --- | --- | --- | --- |
| COC(O)=COP(=O)(O)OP(=O)(O)O | COC(=O)COP(=O)(O)OP(=O)(O)O | -125 | -124 | >99 |
| NC(O)=COP(=O)(O)OP(=O)(O)O | NC(=O)COP(=O)(O)OP(=O)(O)O | -124 | -118 | >99 |
| N=C(O)COP(=O)(O)OP(=O)(O)O | NC(=O)COP(=O)(O)OP(=O)(O)O | -54 | -56 | >99 |
| O=P(O)(O)OP(=O)(O)OCC=C(O)O | O=C(O)CCOP(=O)(O)OP(=O)(O)O | -104 | -102 | >99 |
| O=P(O)(O)OP(=O)(O)OC=CO | O=CCOP(=O)(O)OP(=O)(O)O | -39 | -36 | >99 |
| O=P(O)(O)OP(=O)(O)OC=[N+]([O-])O | O=[N+]([O-])COP(=O)(O)OP(=O)(O)O | -61 | -61 | >99 |
| COC(O)=COP(=O)(OC)OC | COC(=O)COP(=O)(OC)OC | -94 | -94 | >99 |
| C=C(O)COP(=O)(OC)OC | COP(=O)(OC)OCC(C)=O | -48 | -48 | >99 |
| COP(=O)(OC)OC=C(C)O | COP(=O)(OC)OCC(C)=O | -25 | -27 | >99 |
| COP(=O)(OC)OC=CO | COP(=O)(OC)OCC=O | -43 | -40 | >99 |